Enthalpies of homolysis (computed, isolated molecules, 298.15 K, ±1.9 kJ/mol):

C#CC(C)CSC

| bond | radicals formed | enthalpy of homolysis (kJ/mol) |
| --- | --- | --- |
| C-C | C#C[CH]C + [CH2]SC | 292.0 |
| C-S | C#CC(C)C[S] + [CH3] | 306.5 |
| C-S | C#CC([CH2])C + C[S] | 309.3 |
| C-C | C#C[CH]CSC + [CH3] | 322.1 |
| C-H | C#C[C](C)CSC + [H] | 356.1 |
| C-H | C#CC(C)[CH]SC + [H] | 393.1 |
| C-H | C#CC(C)CS[CH2] + [H] | 395.5 |
| C-H | C#CC([CH2])CSC + [H] | 429.7 |
| C-C | [C]#C + C[CH]CSC | 510.4 |
| C-H | [C]#CC(C)CSC + [H] | 557.1 |

C#CC(C)C[N+](=O)[O-]

| bond | radicals formed | enthalpy of homolysis (kJ/mol) |
| --- | --- | --- |
| C-N | C#CC([CH2])C + O=[N+][O-] | 260.6 |
| C-C | C#C[CH]C + [CH2][N+](=O)[O-] | 326.3 |
| C-C | C#C[CH]C[N+](=O)[O-] + [CH3] | 334.4 |
| C-H | C#C[C](C)C[N+](=O)[O-] + [H] | 367.8 |
| C-H | C#CC(C)[CH][N+](=O)[O-] + [H] | 416.1 |
| C-H | C#CC([CH2])C[N+](=O)[O-] + [H] | 432.1 |
| C-C | [C]#C + C[CH]C[N+](=O)[O-] | 512.7 |
| C-H | [C]#CC(C)C[N+](=O)[O-] + [H] | 559.3 |

C#CCC(C)C#C

| bond | radicals formed | enthalpy of homolysis (kJ/mol) |
| --- | --- | --- |
| C-C | C#C[CH2] + C#C[CH]C | 279.5 |
| C-C | C#C[CH]CC#C + [CH3] | 333.9 |
| C-H | C#CC[C](C)C#C + [H] | 368.3 |
| C-H | C#C[CH]C(C)C#C + [H] | 378.7 |
| C-H | C#CCC([CH2])C#C + [H] | 430.3 |
| C-C | C#CC[CH]C + [C]#C | 519.8 |
| C-C | [C]#C + C#CC([CH2])C | 528.5 |
| C-H | [C]#CC(C)CC#C + [H] | 557.6 |
| C-H | [C]#CCC(C)C#C + [H] | 557.9 |

C#CCC(C)C(=O)OC

| bond | radicals formed | enthalpy of homolysis (kJ/mol) |
| --- | --- | --- |
| C-C | C#C[CH2] + C[CH]C(=O)OC | 298.5 |
| C-C | C#CC[CH]C(=O)OC + [CH3] | 353.7 |
| C-O | C#CCC(C)C([O])=O + [CH3] | 368.1 |
| C-H | C#C[CH]C(C)C(=O)OC + [H] | 376.2 |
| C-H | C#CC[C](C)C(=O)OC + [H] | 384.2 |
| C-C | C#CC[CH]C + CO[C]=O | 388.4 |
| C-H | C#CCC(C)C(=O)O[CH2] + [H] | 416.1 |
| C-O | C#CCC(C)[C]=O + C[O] | 419.2 |
| C-H | C#CCC([CH2])C(=O)OC + [H] | 428.2 |
| C-C | [C]#C + [CH2]C(C)C(=O)OC | 526.0 |
| C-H | [C]#CCC(C)C(=O)OC + [H] | 557.6 |

C#CCC(C)C(C)(C)C

| bond | radicals formed | enthalpy of homolysis (kJ/mol) |
| --- | --- | --- |
| C-C | C#C[CH2] + C[CH]C(C)(C)C | 317.4 |
| C-C | C#CC[CH]C + C[C](C)C | 349.4 |
| C-C | C#CCC(C)[C](C)C + [CH3] | 358.1 |
| C-C | C#CC[CH]C(C)(C)C + [CH3] | 367.2 |
| C-H | C#C[CH]C(C)C(C)(C)C + [H] | 368.8 |
| C-H | C#CC[C](C)C(C)(C)C + [H] | 407.0 |
| C-H | C#CCC([CH2])C(C)(C)C + [H] | 424.1 |
| C-H | C#CCC(C)C([CH2])(C)C + [H] | 425.1 |
| C-C | [C]#C + [CH2]C(C)C(C)(C)C | 522.3 |
| C-H | [C]#CCC(C)C(C)(C)C + [H] | 557.0 |

C#CCC(C)C(C)=O

| bond | radicals formed | enthalpy of homolysis (kJ/mol) |
| --- | --- | --- |
| C-C | C#C[CH2] + C[CH]C(C)=O | 289.0 |
| C-C | C#CC[CH]C(C)=O + [CH3] | 343.3 |
| C-C | C#CC[CH]C + C[C]=O | 345.4 |
| C-C | C#CCC(C)[C]=O + [CH3] | 352.6 |
| C-H | C#C[CH]C(C)C(C)=O + [H] | 371.0 |
| C-H | C#CC[C](C)C(C)=O + [H] | 374.8 |
| C-H | C#CCC(C)C([CH2])=O + [H] | 402.6 |
| C-H | C#CCC([CH2])C(C)=O + [H] | 425.5 |
| C-C | [C]#C + [CH2]C(C)C(C)=O | 527.5 |
| C-H | [C]#CCC(C)C(C)=O + [H] | 557.1 |